Calculated vibrations (isolated molecules, harmonic)

CN(C)c1ccc(C(=O)O)cn1, C8H10N2O2

Frequencies (harmonic, cm-1): 62, 67, 80, 103, 134, 161, 185, 271, 284, 313, 427, 453, 479, 518, 528, 591, 601, 648, 714, 746, 799, 816, 838, 982, 983, 1004, 1028, 1090, 1119, 1136, 1151, 1166, 1210, 1231, 1260, 1328, 1356, 1397, 1408, 1437, 1447, 1482, 1494, 1504, 1515, 1530, 1568, 1605, 1656, 1789, 3008, 3019, 3087, 3112, 3147, 3170, 3195, 3204, 3231, 3783
Zero-point energy: 464 kJ/mol
Entropy at 298.15 K (vibrations below 60 cm^-1 counted as 60): 447.7 J/(mol K)
Rotational constants (GHz): 2.753, 0.483, 0.414

COc1cccc(C(C)(C)C)c1, C11H16O

Frequencies (harmonic, cm-1): 42, 98, 117, 158, 220, 231, 265, 281, 286, 324, 326, 339, 352, 390, 454, 468, 474, 535, 570, 637, 695, 716, 800, 826, 873, 902, 922, 945, 956, 962, 988, 1013, 1048, 1053, 1086, 1103, 1145, 1183, 1188, 1216, 1245, 1246, 1274, 1307, 1329, 1364, 1399, 1400, 1429, 1460, 1484, 1487, 1490, 1496, 1506, 1510, 1512, 1517, 1526, 1535, 1641, 1650, 3017, 3028, 3029, 3034, 3083, 3103, 3104, 3110, 3111, 3114, 3115, 3153, 3186, 3209, 3212, 3220
Zero-point energy: 645 kJ/mol
Entropy at 298.15 K (vibrations below 60 cm^-1 counted as 60): 446.4 J/(mol K)
Rotational constants (GHz): 1.484, 0.653, 0.505

C=CCOc1nnon1, C4H5N3O2

Frequencies (harmonic, cm-1): 59, 81, 102, 234, 298, 388, 419, 494, 641, 686, 724, 753, 762, 924, 936, 970, 991, 1015, 1028, 1051, 1097, 1197, 1307, 1321, 1337, 1386, 1464, 1493, 1507, 1634, 1698, 3079, 3145, 3152, 3176, 3248
Zero-point energy: 262 kJ/mol
Entropy at 298.15 K (vibrations below 60 cm^-1 counted as 60): 373.2 J/(mol K)
Rotational constants (GHz): 3.764, 1.151, 0.968